Conformers, computed (gas phase, atoms numbered as in the SMILES, hydrogens last, machine-learned potential, ±0.1 kcal/mol)

**NCc1ccc(O)o1**

conformer	shape	relative energy (kcal/mol)
1	H9-N1-C2-C3 55°; N1-C2-C3-C4 -110°; C5-C6-O7-H15 -177°	0.00
2	H9-N1-C2-C3 55°; N1-C2-C3-C4 -115°; C5-C6-O7-H15 0°	0.58
3	H9-N1-C2-C3 -179°; N1-C2-C3-C4 -113°; C5-C6-O7-H15 177°	1.01
4	H9-N1-C2-C3 -58°; N1-C2-C3-C4 -113°; C5-C6-O7-H15 -1°	1.87

**NC(=O)CCCBr**

conformer	shape	relative energy (kcal/mol)
1	H8-N1-C2-O3 -170°; N1-C2-C4-C5 -158°; C2-C4-C5-C6 63°; C4-C5-C6-Br7 63°	0.00
2	H8-N1-C2-O3 -3°; N1-C2-C4-C5 -154°; C2-C4-C5-C6 -173°; C4-C5-C6-Br7 -64°	1.18
3	H8-N1-C2-O3 -7°; N1-C2-C4-C5 -176°; C2-C4-C5-C6 -177°; C4-C5-C6-Br7 -64°	1.27
4	H8-N1-C2-O3 -8°; N1-C2-C4-C5 168°; C2-C4-C5-C6 -68°; C4-C5-C6-Br7 -176°	1.51
5	H8-N1-C2-O3 172°; N1-C2-C4-C5 -180°; C2-C4-C5-C6 180°; C4-C5-C6-Br7 -180°	2.44

**Fc1ccc(COCOCOC(F)(F)F)cc1**

conformer	shape	relative energy (kcal/mol)
1	C4-C5-C6-O7 60°; C5-C6-O7-C8 68°; C6-O7-C8-O9 70°; O7-C8-O9-C10 67°; C8-O9-C10-O11 70°	0.00
2	C4-C5-C6-O7 -110°; C5-C6-O7-C8 96°; C6-O7-C8-O9 -62°; O7-C8-O9-C10 -66°; C8-O9-C10-O11 -74°	0.33
3	C4-C5-C6-O7 114°; C5-C6-O7-C8 -62°; C6-O7-C8-O9 -65°; O7-C8-O9-C10 -65°; C8-O9-C10-O11 -74°	0.73
4	C4-C5-C6-O7 -68°; C5-C6-O7-C8 -95°; C6-O7-C8-O9 63°; O7-C8-O9-C10 63°; C8-O9-C10-O11 75°	0.91
5	C4-C5-C6-O7 -83°; C5-C6-O7-C8 -178°; C6-O7-C8-O9 69°; O7-C8-O9-C10 60°; C8-O9-C10-O11 -92°	1.76

**NC(=O)/C=N/CCCl**

conformer	shape	relative energy (kcal/mol)
1	H9-N1-C2-O3 3°; N1-C2-C4-N5 0°; C4-N5-C6-C7 -116°; N5-C6-C7-Cl8 68°	0.00
2	H9-N1-C2-O3 0°; N1-C2-C4-N5 1°; C4-N5-C6-C7 -123°; N5-C6-C7-Cl8 -177°	0.52
3	H9-N1-C2-O3 2°; N1-C2-C4-N5 1°; C4-N5-C6-C7 -125°; N5-C6-C7-Cl8 -66°	1.21
4	H9-N1-C2-O3 0°; N1-C2-C4-N5 0°; C4-N5-C6-C7 -180°; N5-C6-C7-Cl8 180°	1.80

**NC(=O)/C=N\CCCl**

conformer	shape	relative energy (kcal/mol)
1	H9-N1-C2-O3 177°; N1-C2-C4-N5 66°; C4-N5-C6-C7 -122°; N5-C6-C7-Cl8 69°	0.00
2	H9-N1-C2-O3 -5°; N1-C2-C4-N5 -154°; C4-N5-C6-C7 -94°; N5-C6-C7-Cl8 -172°	1.62
3	H9-N1-C2-O3 1°; N1-C2-C4-N5 -59°; C4-N5-C6-C7 -141°; N5-C6-C7-Cl8 -177°	2.82
4	H9-N1-C2-O3 -3°; N1-C2-C4-N5 80°; C4-N5-C6-C7 -125°; N5-C6-C7-Cl8 -177°	3.33

**COC(=O)c1nonc1S(N)(=O)=O**

conformer	shape	relative energy (kcal/mol)
1	C1-O2-C3-O4 -1°; O2-C3-C5-N6 -28°; N8-C9-S10-N11 -122°; C9-S10-N11-H17 -60°; hydrogen bond N11-H···O4 2.08 Å	0.00
2	C1-O2-C3-O4 0°; O2-C3-C5-N6 21°; N8-C9-S10-N11 120°; C9-S10-N11-H17 -131°; hydrogen bond N11-H···O4 2.27 Å	1.26
3	C1-O2-C3-O4 0°; O2-C3-C5-N6 -178°; N8-C9-S10-N11 -1°; C9-S10-N11-H17 67°	2.17
4	C1-O2-C3-O4 0°; O2-C3-C5-N6 0°; N8-C9-S10-N11 0°; C9-S10-N11-H17 68°	2.58
5	C1-O2-C3-O4 5°; O2-C3-C5-N6 -143°; N8-C9-S10-N11 111°; C9-S10-N11-H17 60°	2.93